**Enthalpies of isomers, calculated (isolated molecules, 298.15 K)**

C8H12Cl2S (±0.2 kcal/mol):

isomer: enthalpy above the lowest of these (kcal/mol)
C=C[C@H]1CSC[C@@H](Cl)[C@H](Cl)C1: 0.9
C=C[C@H]1CSC[C@H](Cl)[C@H](Cl)C1: 0.6
C=C[C@H]1CSC[C@@H](Cl)[C@@H](Cl)C1: 0.1
C=C[C@H]1CSC[C@H](Cl)[C@@H](Cl)C1: 0.0

C10H18O2 (±0.2 kcal/mol):

CC(C)(C)[C@H]1CCC[C@H]1C(=O)O: 2.8
CC(C)(C)[C@H]1CCC[C@@H]1C(=O)O: 0.0

C7H14N2O2 (±0.5 kcal/mol):

CC(=O)OC/C=N/CN(C)C: 24.5
COC(=O)[C@H]1CNCCCN1: 16.9
CC(=O)CN(C=O)CN(C)C: 14.3
CC(=O)O[C@H]1CCN(CN)C1: 6.6
COC(=O)[C@H]1CC[C@H](N)NC1: 0.4
C=C(C)[C@](N)(O)CNC(C)=O: 0.0